A distorted molecule, calculated positions (Å), relaxed positions (Å), forces (eV/Å, ±0.009) and work on the way back, half of force times distance (eV). Atoms in the order of the SMILES, hydrogens last

## O=C(O)C[C@@H]1C[C@@H]1/C=C/S

atom x y z x0 y0 z0 Fx Fy Fz work
O1 2.50 0.64 0.69 2.38 0.69 0.67 -2.63 1.48 -0.48 0.20
C2 1.63 1.43 0.34 1.60 1.50 0.26 1.54 2.35 -0.75 0.09
O3 1.72 2.83 0.61 1.62 2.79 0.66 -3.10 -2.21 -3.60 0.11
C4 0.48 1.36 -0.64 0.48 1.25 -0.71 3.64 -8.48 1.51 0.41
C5 0.63 -0.18 -1.28 0.56 -0.12 -1.33 -4.81 3.40 3.45 0.18
C6 -0.70 -0.74 -1.63 -0.71 -0.80 -1.76 -0.58 -1.78 -5.70 0.43
C7 -0.02 -1.38 -0.51 0.04 -1.32 -0.58 4.50 -1.57 -5.42 0.28
C8 -0.39 -1.13 0.78 -0.46 -1.18 0.81 -3.07 -0.82 2.37 0.16
C9 -1.68 -1.08 1.10 -1.74 -1.02 1.13 4.40 0.28 6.24 -0.03
S10 -2.41 -0.82 2.70 -2.41 -0.82 2.74 1.85 -0.39 0.19 0.00
H11 2.23 2.82 1.32 2.34 2.87 1.29 3.80 0.74 4.70 0.16
H12 -0.45 1.32 -0.25 -0.45 1.37 -0.16 -2.98 0.22 2.12 0.10
H13 0.45 1.95 -1.41 0.49 2.03 -1.46 0.70 3.78 -3.78 0.26
H14 1.36 -0.31 -1.93 1.43 -0.29 -1.94 3.14 -0.65 -2.38 0.12
H15 -0.72 -1.23 -2.78 -0.71 -1.38 -2.67 0.34 0.57 3.28 0.14
H16 -1.66 -0.30 -1.63 -1.64 -0.26 -1.58 -0.33 0.97 0.90 0.04
H17 0.64 -2.29 -0.89 0.62 -2.22 -0.75 -1.66 1.47 1.57 0.18
H18 0.30 -1.18 1.52 0.30 -1.21 1.59 2.30 -0.04 2.19 0.08
H19 -2.29 -0.97 0.41 -2.51 -1.00 0.37 -5.71 0.48 -5.98 0.74
H20 -1.18 -1.00 3.36 -1.24 -0.88 3.40 -1.36 0.22 -0.44 0.05

Sum of the work: 3.69 eV. Energy above the relaxed shape: 3.80 eV